Isomers of C14H18O2 (computed, isolated molecules, 298.15 K, from a machine-learned potential, ±0.3 kcal/mol):

isomer: ΔH relative to the lowest isomer listed (kcal/mol)
COC(=O)[C@H]1CCC[C@H]1Cc1ccccc1: 1.4
COC(=O)[C@H]1CCC[C@@H]1Cc1ccccc1: 0.0